Conformers (computed, isolated molecules, atoms numbered as in the SMILES, hydrogens last, ±0.4 kJ/mol)

CN(C)[C@H]1[C@H](Cl)C[C@H](N)CCC[C@H]1C(F)(F)F

{"conformer": "1", "shape": "C1-N2-C4-C5 105°; C7-C8-N9-H29 59°; C12-C13-C14-F15 174°", "energy_above_the_lowest_kj_per_mol": 0.0}
{"conformer": "2", "shape": "C1-N2-C4-C5 -79°; C7-C8-N9-H29 59°; C12-C13-C14-F15 -63°", "energy_above_the_lowest_kj_per_mol": 11.1}
{"conformer": "3", "shape": "C1-N2-C4-C5 -79°; C7-C8-N9-H29 -67°; C12-C13-C14-F15 56°", "energy_above_the_lowest_kj_per_mol": 13.7}
{"conformer": "4", "shape": "C1-N2-C4-C5 -41°; C7-C8-N9-H29 -70°; C12-C13-C14-F15 176°", "energy_above_the_lowest_kj_per_mol": 15.1}
{"conformer": "5", "shape": "C1-N2-C4-C5 142°; C7-C8-N9-H29 60°; C12-C13-C14-F15 59°", "energy_above_the_lowest_kj_per_mol": 15.1}

CN(C)[C@H]1[C@@H](Cl)C[C@@H](N)CCC[C@@H]1C(F)(F)F

{"conformer": "1", "shape": "C1-N2-C4-C5 -46°; C7-C8-N9-H29 -56°; C12-C13-C14-F15 176°", "energy_above_the_lowest_kj_per_mol": 0.0}
{"conformer": "2", "shape": "C1-N2-C4-C5 63°; C7-C8-N9-H29 62°; C12-C13-C14-F15 51°", "energy_above_the_lowest_kj_per_mol": 2.1}
{"conformer": "3", "shape": "C1-N2-C4-C5 -51°; C7-C8-N9-H29 -61°; C12-C13-C14-F15 159°", "energy_above_the_lowest_kj_per_mol": 3.6}
{"conformer": "4", "shape": "C1-N2-C4-C5 53°; C7-C8-N9-H29 -53°; C12-C13-C14-F15 167°", "energy_above_the_lowest_kj_per_mol": 5.4}
{"conformer": "5", "shape": "C1-N2-C4-C5 -46°; C7-C8-N9-H29 64°; C12-C13-C14-F15 57°", "energy_above_the_lowest_kj_per_mol": 6.0}

C#COB(O)N1CC[C@H]([C@H](Oc2nnno2)S(N)(=O)=O)C1

{"conformer": "1", "shape": "C2-O3-B4-O5 -1°; O3-B4-O5-H23 0°; O3-B4-N6-C7 0°; C8-C9-C10-O11 -177°; C9-C10-O11-C12 143°", "energy_above_the_lowest_kj_per_mol": 0.0}
{"conformer": "2", "shape": "C2-O3-B4-O5 0°; O3-B4-O5-H23 0°; O3-B4-N6-C7 1°; C8-C9-C10-O11 -175°; C9-C10-O11-C12 152°", "energy_above_the_lowest_kj_per_mol": 11.0}
{"conformer": "3", "shape": "C2-O3-B4-O5 0°; O3-B4-O5-H23 0°; O3-B4-N6-C7 4°; C8-C9-C10-O11 -65°; C9-C10-O11-C12 149°", "energy_above_the_lowest_kj_per_mol": 19.8}
{"conformer": "4", "shape": "C2-O3-B4-O5 -1°; O3-B4-O5-H23 176°; O3-B4-N6-C7 -1°; C8-C9-C10-O11 -66°; C9-C10-O11-C12 146°", "energy_above_the_lowest_kj_per_mol": 27.4}
{"conformer": "5", "shape": "C2-O3-B4-O5 -151°; O3-B4-O5-H23 -173°; O3-B4-N6-C7 8°; C8-C9-C10-O11 -175°; C9-C10-O11-C12 152°", "energy_above_the_lowest_kj_per_mol": 36.1}

C#COB(O)N1CC[C@H]([C@@H](Oc2nnno2)S(N)(=O)=O)C1

{"conformer": "1", "shape": "C2-O3-B4-O5 1°; O3-B4-O5-H23 -1°; O3-B4-N6-C7 0°; C8-C9-C10-O11 61°; C9-C10-O11-C12 -150°", "energy_above_the_lowest_kj_per_mol": 0.0}
{"conformer": "2", "shape": "C2-O3-B4-O5 -5°; O3-B4-O5-H23 0°; O3-B4-N6-C7 173°; C8-C9-C10-O11 173°; C9-C10-O11-C12 -90°; hydrogen bond N18-H···O3 2.26 Å", "energy_above_the_lowest_kj_per_mol": 1.0}
{"conformer": "3", "shape": "C2-O3-B4-O5 0°; O3-B4-O5-H23 0°; O3-B4-N6-C7 0°; C8-C9-C10-O11 -47°; C9-C10-O11-C12 -144°", "energy_above_the_lowest_kj_per_mol": 1.8}
{"conformer": "4", "shape": "C2-O3-B4-O5 0°; O3-B4-O5-H23 0°; O3-B4-N6-C7 -177°; C8-C9-C10-O11 -45°; C9-C10-O11-C12 -149°", "energy_above_the_lowest_kj_per_mol": 8.1}

CC[C@H]1[C@@H]([Si](C)(C)C)Oc2ccccc2[C@]1(Cl)Br

{"conformer": "1", "shape": "C1-C2-C3-C4 128°; C3-C4-Si5-C6 -55°", "energy_above_the_lowest_kj_per_mol": 0.0}
{"conformer": "2", "shape": "C1-C2-C3-C4 -65°; C3-C4-Si5-C6 -162°", "energy_above_the_lowest_kj_per_mol": 1.6}
{"conformer": "3", "shape": "C1-C2-C3-C4 63°; C3-C4-Si5-C6 -44°", "energy_above_the_lowest_kj_per_mol": 2.0}

CC[C@H]1[C@@H]([Si](C)(C)C)Oc2ccccc2[C@@]1(Cl)Br

{"conformer": "1", "shape": "C1-C2-C3-C4 123°; C3-C4-Si5-C6 -171°", "energy_above_the_lowest_kj_per_mol": 0.0}
{"conformer": "2", "shape": "C1-C2-C3-C4 63°; C3-C4-Si5-C6 -159°", "energy_above_the_lowest_kj_per_mol": 1.3}
{"conformer": "3", "shape": "C1-C2-C3-C4 -66°; C3-C4-Si5-C6 -161°", "energy_above_the_lowest_kj_per_mol": 2.5}
{"conformer": "4", "shape": "C1-C2-C3-C4 170°; C3-C4-Si5-C6 -44°", "energy_above_the_lowest_kj_per_mol": 7.9}